Enthalpies of isomers of C6H5N5OS, calculated (isolated molecules, 298.15 K, ±0.02 eV)

isomer: enthalpy above the lowest of these (eV)
O=C(Nc1ccns1)c1nc[nH]n1: 0.000
O=C(Nc1nnns1)c1cc[nH]c1: 0.752
O=C(Cc1ncn[nH]1)c1cnns1: 1.168